## Heats of reaction, calculated (gas phase, 298.15 K, ±0.5 kcal/mol)

| reaction | type | heat of reaction (kcal/mol) |
| --- | --- | --- |
| OCC=NCS + hydrogen ([H][H]) -> OCCNCS | hydrogenation of the C=N bond | -22.7 |
| O=[N+]([O-])C1CN=NN1 + 3 hydrogen ([H][H]) -> NC1CN=NN1 + 2 water (O) | reduction of the nitro group with hydrogen | -106.5 |
| C=CCC=C + methane (C) -> ethylene (C=C) + 1-butene (C=CCC) | exchange of groups with methane | 4.9 |
| C1CC(C2=NNCC2)C1 + hydrogen ([H][H]) -> C1CC(C2CCNN2)C1 | hydrogenation of the C=N bond | -10.4 |